Computed enthalpies of isomers (isolated molecules, 298.15 K)

**C8H16O2Si (±0.9 kJ/mol)**

isomer: ΔH relative to the lowest isomer listed (kJ/mol)
- C#CC[C@@H](O)[C@H](O)[Si](C)(C)C: 0
- C#CC[C@@H](O)[C@@H](O)[Si](C)(C)C: 0

**C11H13N7O3 (±4 kJ/mol)**

- CNc1nncn1C(=O)Nc1cc(O)cnc1CC(N)=O: 0
- CN(CNO)c1cc(C(=O)Nc2nccnn2)ncc1O: 312
- C[C@@H](Oc1nnc(C#N)n1C(=O)c1nnno1)C(C)(C)C: 415

**C10H15Cl (±0.9 kJ/mol)**

- C=CC[C@@H](C=C)C[C@H](Cl)C=C: 0
- C=CC[C@@H](C=C)C[C@@H](Cl)C=C: 6

**C11H20O (±0.9 kJ/mol)**

- CC[C@@H]1C[C@@H]2CCC[C@H]2CCO1: 0
- CC[C@@H]1C[C@H]2CCC[C@@H]2CCO1: 0
- CC[C@@H]1C[C@@H]2CCC[C@@H]2CCO1: 1
- CC[C@@H]1C[C@H]2CCC[C@H]2CCO1: 6